## Tautomeric equilibria (calculated, isolated molecules, 298.15 K, machine-learned potential, ±2 kJ/mol)

| tautomer A | tautomer B | ΔH (A to B) (kJ/mol) | ΔG (A to B) (kJ/mol) | B at equilibrium (%) |
| --- | --- | --- | --- | --- |
| NC(=O)C(=CO)C[SiH3] | NC(=O)C(C=O)C[SiH3] | 11 | 6 | 7 |
| NC(O)=C(C=O)C[SiH3] | NC(=O)C(C=O)C[SiH3] | -8 | -14 | >99 |
| N=C(O)C(C=O)C[SiH3] | NC(=O)C(C=O)C[SiH3] | -54 | -58 | >99 |
| N=C(O)C(=CO)C[SiH3] | NC(=O)C(C=O)C[SiH3] | -46 | -52 | >99 |
| NC(C=O)C(O)NC=C(O)O | NC(CO)C(=O)NCC(=O)O | -171 | -168 | >99 |
| N=C(CO)C(O)NC=C(O)O | NC(CO)C(=O)NCC(=O)O | -194 | -189 | >99 |
| NC(=CO)C(O)NCC(=O)O | NC(CO)C(=O)NCC(=O)O | -105 | -100 | >99 |
| NC(CO)=C(O)NCC(=O)O | NC(CO)C(=O)NCC(=O)O | -109 | -105 | >99 |
| COC1=C(O)OC1 | COC1COC1=O | -145 | -141 | >99 |
| N#CCC1C=C(O)C=CC1 | N#CCC1CC=CC(=O)C1 | -47 | -47 | >99 |
| N#CCC1C=CC=C(O)C1 | N#CCC1CC=CC(=O)C1 | -41 | -42 | >99 |
| N#CCC1C=CCC(O)=C1 | N#CCC1CC=CC(=O)C1 | -44 | -43 | >99 |
| N#CCC1C=CCC(=O)C1 | N#CCC1CC=CC(=O)C1 | -15 | -13 | >99 |
| CS(=O)(=O)C(N)=C(O)NCS | CS(=O)(=O)C(N)C(=O)NCS | -60 | -61 | >99 |
| CS(=O)(=O)C(=N)C(O)NCS | CS(=O)(=O)C(N)C(=O)NCS | -119 | -118 | >99 |
| CS(=O)(=O)C(N)C(O)=NCS | CS(=O)(=O)C(N)C(=O)NCS | -64 | -64 | >99 |
| C=CC(OC=CCC(=C)O)C(=C)C | C=CC(OC=CCC(C)=O)C(=C)C | -49 | -55 | >99 |
| C=CC(OC=CC=C(C)O)C(=C)C | C=CC(OC=CCC(C)=O)C(=C)C | -27 | -32 | >99 |
| COCCC=C(O)C=NC(C)=O | COCC=CC(=O)CNC(C)=O | -41 | -45 | >99 |
| C=C(O)NCC(=O)C=CCOC | COCC=CC(=O)CNC(C)=O | -111 | -116 | >99 |
| COCC=CC(O)=CN=C(C)O | COCC=CC(=O)CNC(C)=O | -67 | -70 | >99 |
| COCCCC(=O)C=NC(C)=O | COCC=CC(=O)CNC(C)=O | -37 | -40 | >99 |
| C=C(O)ON1CCC(N)CC1 | CC(=O)ON1CCC(N)CC1 | -90 | -94 | >99 |
| CCc1cnc(OC)nc1CN=O | CCc1cnc(OC)nc1C=NO | -70 | -68 | >99 |
| CCC1=CN=C(OC)NC1=C=NO | CCc1cnc(OC)nc1C=NO | -140 | -135 | >99 |
| CCC1=CNC(OC)=NC1=C=NO | CCc1cnc(OC)nc1C=NO | -138 | -133 | >99 |
| NC(O)=C1CCCC1Cl | NC(=O)C1CCCC1Cl | -79 | -80 | >99 |
| N=C(O)C1CCCC1Cl | NC(=O)C1CCCC1Cl | -52 | -53 | >99 |
| N#CCC=C(O)OP(=O)(O)O | N#CCCC(=O)OP(=O)(O)O | -90 | -88 | >99 |